# Tautomers (calculated, gas phase, 298.15 K, machine-learned potential, ±0.3 kcal/mol)

tautomer A,tautomer B,ΔH (A to B) (kcal/mol),ΔG (A to B) (kcal/mol),B at equilibrium (%)
CC(CO)N=O,CC(CO)=NO,-17.8,-18.3,>99
CC(C[SiH3])N=O,CC(C[SiH3])=NO,-19.7,-19.0,>99
CC(F)N=O,CC(F)=NO,-18.2,-18.1,>99
CC(N=O)C(C)(C)C,CC(=NO)C(C)(C)C,-17.6,-17.4,>99